Bonds broken and formed (computed, gas phase, 298.15 K, bond dissociation enthalpies in kJ/mol, ±2 kJ/mol)

CSC1CC(CO)C(=O)O1 + [H][H] → O=C1OCCC1CO + CS
Broken: C-S in CSC1CC(CO)C(=O)O1 304.6, H-H in [H][H] 435.4
Formed: C-H in O=C1OCCC1CO 408.7, S-H in CS 360.3
ΔH = 740.0 - 769.0 = -29.0 kJ/mol

CSC1CC(Cc2ccccc2)C(=O)O1 + O → CSC1CC(CO)C(=O)O1 + c1ccccc1
Broken: C-C in CSC1CC(Cc2ccccc2)C(=O)O1 436.2, O-H in O 496.4
Formed: C-O in CSC1CC(CO)C(=O)O1 404.0, C-H in c1ccccc1 471.0
ΔH = 932.6 - 875.0 = 57.6 kJ/mol

CSC1CC(F)C(=O)O1 + C → CC1CC(F)C(=O)O1 + CS
Broken: C-S in CSC1CC(F)C(=O)O1 304.2, C-H in C 438.0
Formed: C-C in CC1CC(F)C(=O)O1 379.8, S-H in CS 360.3
ΔH = 742.2 - 740.1 = 2.1 kJ/mol